Enthalpies of isomers of C6H7ClO (calculated, isolated molecules, 298.15 K, ±0.18 kcal/mol)

isomer: relative enthalpy (kcal/mol)
C=C(Cl)/C=C/[C@H]1CO1: 0.0
C=C(Cl)/C=C\[C@H]1CO1: 3.6